Computed dissociation curves of c1ccc2[nH]ccc2c1 and NN, H···N (gas phase, molecules kept rigid in the shapes that they have in contact, zero with the same shapes far apart, machine-learned potential, ±0.4 kJ/mol):

| distance (Å) | energy (kJ/mol) |
| --- | --- |
| 1.61 | -14.3 |
| 1.81 | -30.7 |
| 2.01 | -34.3 |
| 2.21 | -32.3 |
| 2.41 | -28.3 |
| 2.71 | -21.8 |
| 3.01 | -16.3 |
| 3.51 | -10.1 |
| 4.01 | -6.4 |
| 5.01 | -3.0 |
| 6.01 | -1.6 |
| 8.01 | -0.6 |